Electron affinities of radicals (computed, isolated molecules, 298.15 K, machine-learned potential, ±0.5 kcal/mol)

| radical | anion | electron affinity (kcal/mol) |
| --- | --- | --- |
| O=C([CH]O)Cc1ccco1 | O=C([CH-]O)Cc1ccco1 | 37.9 |
| O=C([CH]c1ccco1)CO | O=C([CH-]c1ccco1)CO | 49.8 |
| [O]CC(=O)Cc1ccco1 | O=C(C[O-])Cc1ccco1 | 58.8 |